**Conformers, calculated (isolated molecules, atoms numbered as in the SMILES, hydrogens last, machine-learned potential, ±0.4 kJ/mol)**

O=[N+]([O-])c1ccc([C@@H]2N[C@H]2OC(F)(F)F)cc1

conformer: shape | relative energy (kJ/mol)
1: O1-N2-C4-C5 -179°; C6-C7-C8-N9 -172°; N9-C10-O11-C12 157°; C10-O11-C12-F13 -66° | 0.00
2: O1-N2-C4-C5 180°; C6-C7-C8-N9 -33°; N9-C10-O11-C12 156°; C10-O11-C12-F13 58° | 8.54
3: O1-N2-C4-C5 178°; C6-C7-C8-N9 138°; N9-C10-O11-C12 154°; C10-O11-C12-F13 -63° | 8.93
4: O1-N2-C4-C5 0°; C6-C7-C8-N9 -66°; N9-C10-O11-C12 158°; C10-O11-C12-F13 -61° | 9.69
5: O1-N2-C4-C5 -180°; C6-C7-C8-N9 -50°; N9-C10-O11-C12 -92°; C10-O11-C12-F13 -62° | 9.87

O=C(/C=C(/O)CO)CCc1ccccc1

1: O1-C2-C3-C4 4°; C3-C4-O5-H17 -179°; C3-C4-C6-O7 175°; C4-C6-O7-H20 -110°; O1-C2-C8-C9 -24°; hydrogen bond O5-H···O7 1.87 Å | 0.00
2: O1-C2-C3-C4 3°; C3-C4-O5-H17 -179°; C3-C4-C6-O7 175°; C4-C6-O7-H20 -108°; O1-C2-C8-C9 -25°; hydrogen bond O5-H···O7 1.87 Å | 0.03
3: O1-C2-C3-C4 0°; C3-C4-O5-H17 180°; C3-C4-C6-O7 178°; C4-C6-O7-H20 170°; O1-C2-C8-C9 1°; hydrogen bond O5-H···O7 1.85 Å | 1.06
4: O1-C2-C3-C4 2°; C3-C4-O5-H17 180°; C3-C4-C6-O7 177°; C4-C6-O7-H20 137°; O1-C2-C8-C9 -1°; hydrogen bond O5-H···O7 1.85 Å | 1.18
5: O1-C2-C3-C4 -3°; C3-C4-O5-H17 178°; C3-C4-C6-O7 -180°; C4-C6-O7-H20 170°; O1-C2-C8-C9 52°; hydrogen bond O5-H···O7 1.85 Å | 1.36

CN(C)C[C@@H](O)Oc1ccccc1

1: C1-N2-C4-C5 -84°; N2-C4-C5-O6 -40°; C4-C5-O6-H23 29°; C4-C5-O7-C8 166°; C5-O7-C8-C9 13°; hydrogen bond O6-H···N2 2.02 Å | 0.00
2: C1-N2-C4-C5 -165°; N2-C4-C5-O6 40°; C4-C5-O6-H23 -14°; C4-C5-O7-C8 163°; C5-O7-C8-C9 -162°; hydrogen bond O6-H···N2 2.05 Å | 6.44
3: C1-N2-C4-C5 -86°; N2-C4-C5-O6 -41°; C4-C5-O6-H23 31°; C4-C5-O7-C8 79°; C5-O7-C8-C9 -179°; hydrogen bond O6-H···N2 2.02 Å | 11.48
4: C1-N2-C4-C5 80°; N2-C4-C5-O6 163°; C4-C5-O6-H23 63°; C4-C5-O7-C8 164°; C5-O7-C8-C9 10° | 16.11